Electron affinities of radicals (calculated, gas phase, 298.15 K, ±0.4 kcal/mol):

{"radical": "CN(C)CC([NH])=N", "anion": "CN(C)CC(=N)[NH-]", "electron_affinity_kcal_per_mol": 47.7}